Computed conformers (gas phase, atoms numbered as in the SMILES, hydrogens last, from a machine-learned potential, ±0.4 kJ/mol)

**CNc1ccnc(/C=C(/C=N\O)c2nc[nH]n2)c1**

{"conformer": "1", "shape": "C1-N2-C3-C4 16°; N6-C7-C8-C9 150°; C8-C9-C10-N11 171°; C10-N11-O12-H27 180°; C8-C9-C13-N14 103°", "energy_above_the_lowest_kj_per_mol": 0.0}
{"conformer": "2", "shape": "C1-N2-C3-C4 167°; N6-C7-C8-C9 146°; C8-C9-C10-N11 -8°; C10-N11-O12-H27 -179°; C8-C9-C13-N14 -47°", "energy_above_the_lowest_kj_per_mol": 1.4}
{"conformer": "3", "shape": "C1-N2-C3-C4 14°; N6-C7-C8-C9 -32°; C8-C9-C10-N11 7°; C10-N11-O12-H27 180°; C8-C9-C13-N14 129°", "energy_above_the_lowest_kj_per_mol": 2.4}
{"conformer": "4", "shape": "C1-N2-C3-C4 167°; N6-C7-C8-C9 39°; C8-C9-C10-N11 3°; C10-N11-O12-H27 178°; C8-C9-C13-N14 44°", "energy_above_the_lowest_kj_per_mol": 2.6}
{"conformer": "5", "shape": "C1-N2-C3-C4 15°; N6-C7-C8-C9 -146°; C8-C9-C10-N11 19°; C10-N11-O12-H27 176°; C8-C9-C13-N14 43°", "energy_above_the_lowest_kj_per_mol": 3.0}

**CC(=O)NN[C@@H](CF)C(=O)O**

{"conformer": "1", "shape": "C1-C2-N4-N5 -176°; C2-N4-N5-C6 -85°; N4-N5-C6-C7 173°; N5-C6-C7-F8 -62°; N5-C6-C9-O10 1°", "energy_above_the_lowest_kj_per_mol": 0.0}
{"conformer": "2", "shape": "C1-C2-N4-N5 171°; C2-N4-N5-C6 78°; N4-N5-C6-C7 80°; N5-C6-C7-F8 67°; N5-C6-C9-O10 10°", "energy_above_the_lowest_kj_per_mol": 2.2}
{"conformer": "3", "shape": "C1-C2-N4-N5 -176°; C2-N4-N5-C6 85°; N4-N5-C6-C7 108°; N5-C6-C7-F8 -58°; N5-C6-C9-O10 -141°; hydrogen bond O11-H···O3 1.82 Å", "energy_above_the_lowest_kj_per_mol": 2.3}
{"conformer": "4", "shape": "C1-C2-N4-N5 178°; C2-N4-N5-C6 70°; N4-N5-C6-C7 107°; N5-C6-C7-F8 -163°; N5-C6-C9-O10 -116°; hydrogen bond O11-H···O3 1.76 Å", "energy_above_the_lowest_kj_per_mol": 2.6}
{"conformer": "5", "shape": "C1-C2-N4-N5 174°; C2-N4-N5-C6 -78°; N4-N5-C6-C7 176°; N5-C6-C7-F8 65°; N5-C6-C9-O10 -2°", "energy_above_the_lowest_kj_per_mol": 4.6}

**O[C@@H](Br)CCF**

{"conformer": "1", "shape": "H7-O1-C2-Br3 -81°; O1-C2-C4-C5 -65°; C2-C4-C5-F6 58°", "energy_above_the_lowest_kj_per_mol": 0.0}
{"conformer": "2", "shape": "H7-O1-C2-Br3 63°; O1-C2-C4-C5 174°; C2-C4-C5-F6 -61°", "energy_above_the_lowest_kj_per_mol": 2.7}
{"conformer": "3", "shape": "H7-O1-C2-Br3 62°; O1-C2-C4-C5 -56°; C2-C4-C5-F6 178°", "energy_above_the_lowest_kj_per_mol": 7.6}
{"conformer": "4", "shape": "H7-O1-C2-Br3 61°; O1-C2-C4-C5 61°; C2-C4-C5-F6 176°", "energy_above_the_lowest_kj_per_mol": 8.7}
{"conformer": "5", "shape": "H7-O1-C2-Br3 -87°; O1-C2-C4-C5 49°; C2-C4-C5-F6 -76°", "energy_above_the_lowest_kj_per_mol": 9.9}

**C=CCCC(=O)OC**

{"conformer": "1", "shape": "C1-C2-C3-C4 -116°; C2-C3-C4-C5 -67°; C3-C4-C5-O6 -13°; C4-C5-O7-C8 178°", "energy_above_the_lowest_kj_per_mol": 0.0}
{"conformer": "2", "shape": "C1-C2-C3-C4 111°; C2-C3-C4-C5 -68°; C3-C4-C5-O6 -43°; C4-C5-O7-C8 179°", "energy_above_the_lowest_kj_per_mol": 0.9}
{"conformer": "3", "shape": "C1-C2-C3-C4 118°; C2-C3-C4-C5 178°; C3-C4-C5-O6 -2°; C4-C5-O7-C8 -180°", "energy_above_the_lowest_kj_per_mol": 1.0}
{"conformer": "4", "shape": "C1-C2-C3-C4 2°; C2-C3-C4-C5 70°; C3-C4-C5-O6 42°; C4-C5-O7-C8 -179°", "energy_above_the_lowest_kj_per_mol": 1.4}
{"conformer": "5", "shape": "C1-C2-C3-C4 116°; C2-C3-C4-C5 -58°; C3-C4-C5-O6 122°; C4-C5-O7-C8 178°", "energy_above_the_lowest_kj_per_mol": 2.4}

**N[C@@H](C=O)Cc1ccncc1**

{"conformer": "1", "shape": "H12-N1-C2-C3 31°; N1-C2-C3-O4 -12°; N1-C2-C5-C6 64°; C2-C5-C6-C7 85°", "energy_above_the_lowest_kj_per_mol": 0.0}
{"conformer": "2", "shape": "H12-N1-C2-C3 -58°; N1-C2-C3-O4 0°; N1-C2-C5-C6 -60°; C2-C5-C6-C7 89°", "energy_above_the_lowest_kj_per_mol": 0.8}
{"conformer": "3", "shape": "H12-N1-C2-C3 -34°; N1-C2-C3-O4 8°; N1-C2-C5-C6 70°; C2-C5-C6-C7 -83°", "energy_above_the_lowest_kj_per_mol": 3.2}
{"conformer": "4", "shape": "H12-N1-C2-C3 -158°; N1-C2-C3-O4 17°; N1-C2-C5-C6 61°; C2-C5-C6-C7 78°", "energy_above_the_lowest_kj_per_mol": 4.0}
{"conformer": "5", "shape": "H12-N1-C2-C3 59°; N1-C2-C3-O4 7°; N1-C2-C5-C6 173°; C2-C5-C6-C7 -74°", "energy_above_the_lowest_kj_per_mol": 4.0}